Reaction enthalpies from bond strengths (calculated, gas phase, 298.15 K, bond dissociation enthalpies in kJ/mol, machine-learned potential, ±2 kJ/mol)

O=Cc1nnsn1 + OO -> Oc1nnsn1 + O=CO: ΔH -338 kJ/mol
  broken: C-C in O=Cc1nnsn1 407, O-O in OO 210
  formed: C-O in Oc1nnsn1 498, C-O in O=CO 457

N#Cc1ccc(N)o1 + S -> Nc1ccc(S)o1 + C#N: ΔH 40 kJ/mol
  broken: C-C in N#Cc1ccc(N)o1 591, S-H in S 380
  formed: C-S in Nc1ccc(S)o1 403, C-H in C#N 528

C=CC=C(C)C(=O)SC + Cl -> CCl + C=CC=CC(=O)SC: ΔH 39 kJ/mol
  broken: C-C in C=CC=C(C)C(=O)SC 429, Cl-H in Cl 431
  formed: C-Cl in CCl 350, C-H in C=CC=CC(=O)SC 471